# Conformers, computed (gas phase, atoms numbered as in the SMILES, hydrogens last, ±0.1 kcal/mol)

## O=[N+]([O-])c1ccc([C@@H](Br)c2ccccc2)cc1

conformer,shape,energy above the lowest (kcal/mol)
1,O1-N2-C4-C5 2°; C6-C7-C8-Br9 -96°; C7-C8-C10-C11 -85°,0.00
2,O1-N2-C4-C5 -178°; C6-C7-C8-Br9 149°; C7-C8-C10-C11 143°,0.12

## O=[N+]([O-])c1ccc([C@@H](S)c2ccccc2)cc1

conformer,shape,energy above the lowest (kcal/mol)
1,O1-N2-C4-C5 -180°; C6-C7-C8-S9 143°; C7-C8-S9-H21 -57°; C7-C8-C10-C11 -17°,0.00
2,O1-N2-C4-C5 -179°; C6-C7-C8-S9 121°; C7-C8-S9-H21 -48°; C7-C8-C10-C11 91°,0.17
3,O1-N2-C4-C5 179°; C6-C7-C8-S9 152°; C7-C8-S9-H21 168°; C7-C8-C10-C11 -53°,0.26
4,O1-N2-C4-C5 -2°; C6-C7-C8-S9 152°; C7-C8-S9-H21 170°; C7-C8-C10-C11 121°,0.27

## OB(O)[C@@H](F)c1ccccc1

conformer,shape,energy above the lowest (kcal/mol)
1,H12-O1-B2-O3 -1°; O1-B2-O3-H13 -179°; O1-B2-C4-F5 173°; B2-C4-C6-C7 71°,0.00
2,H12-O1-B2-O3 -173°; O1-B2-O3-H13 179°; O1-B2-C4-F5 -169°; B2-C4-C6-C7 -85°,1.81
3,H12-O1-B2-O3 0°; O1-B2-O3-H13 -3°; O1-B2-C4-F5 -23°; B2-C4-C6-C7 82°,5.75

## OB(O)[C@@H](S)c1ccccc1

conformer,shape,energy above the lowest (kcal/mol)
1,H12-O1-B2-O3 -178°; O1-B2-O3-H13 178°; O1-B2-C4-S5 -144°; B2-C4-S5-H15 -163°; B2-C4-C6-C7 -70°,0.00
2,H12-O1-B2-O3 1°; O1-B2-O3-H13 173°; O1-B2-C4-S5 85°; B2-C4-S5-H15 39°; B2-C4-C6-C7 -85°,0.05
3,H12-O1-B2-O3 176°; O1-B2-O3-H13 -178°; O1-B2-C4-S5 31°; B2-C4-S5-H15 56°; B2-C4-C6-C7 115°,0.10
4,H12-O1-B2-O3 2°; O1-B2-O3-H13 0°; O1-B2-C4-S5 111°; B2-C4-S5-H15 56°; B2-C4-C6-C7 122°,3.32
5,H12-O1-B2-O3 1°; O1-B2-O3-H13 0°; O1-B2-C4-S5 117°; B2-C4-S5-H15 44°; B2-C4-C6-C7 -76°,3.33